**Conformers (computed, isolated molecules, atoms numbered as in the SMILES, hydrogens last, ±0.1 kcal/mol)**

**CS[C@@]1(C(C)C)N[C@H]1C**

conformer,shape,energy above the lowest (kcal/mol)
1,C1-S2-C3-C4 -97°; S2-C3-C4-C5 -63°,0.00
2,C1-S2-C3-C4 89°; S2-C3-C4-C5 64°,0.73
3,C1-S2-C3-C4 -73°; S2-C3-C4-C5 163°,0.96
4,C1-S2-C3-C4 88°; S2-C3-C4-C5 -60°,1.65
5,C1-S2-C3-C4 -107°; S2-C3-C4-C5 70°,2.32

**CS[C@@]1(C(F)(F)F)CN[C@@H](C(F)F)[C@@H](O)[C@@H]1B(O)O**

conformer,shape,energy above the lowest (kcal/mol)
1,C1-S2-C3-C4 180°; S2-C3-C4-F5 -61°; N9-C10-C11-F12 -54°; C10-C14-O15-H29 -169°; C14-C16-B17-O18 7°; hydrogen bond O15-H···O18 2.06 Å,0.00
2,C1-S2-C3-C4 -47°; S2-C3-C4-F5 -45°; N9-C10-C11-F12 59°; C10-C14-O15-H29 -178°; C14-C16-B17-O18 -6°; hydrogen bond O15-H···O18 1.97 Å,0.11
3,C1-S2-C3-C4 82°; S2-C3-C4-F5 56°; N9-C10-C11-F12 -61°; C10-C14-O15-H29 -161°; C14-C16-B17-O18 148°; hydrogen bond O15-H···O19 2.18 Å,5.44
4,C1-S2-C3-C4 162°; S2-C3-C4-F5 -69°; N9-C10-C11-F12 80°; C10-C14-O15-H29 -160°; C14-C16-B17-O18 -17°; S2 on C3 equatorial; C4 on C3 axial; C11 on C10 axial; O15 on C14 equatorial; B17 on C16 equatorial; hydrogen bond O15-H···O18 2.20 Å,5.80
5,C1-S2-C3-C4 -75°; S2-C3-C4-F5 -52°; N9-C10-C11-F12 -46°; C10-C14-O15-H29 80°; C14-C16-B17-O18 -39°; S2 on C3 equatorial; C4 on C3 axial; C11 on C10 axial; O15 on C14 equatorial; B17 on C16 equatorial,6.84

**CS[C@@]1(C(F)(F)F)CN[C@@H](C(F)F)[C@H](O)[C@@H]1B(O)O**

conformer,shape,energy above the lowest (kcal/mol)
1,C1-S2-C3-C4 56°; S2-C3-C4-F5 -73°; N9-C10-C11-F12 179°; C10-C14-O15-H29 51°; C14-C16-B17-O18 121°; S2 on C3 axial; C4 on C3 equatorial; C11 on C10 equatorial; O15 on C14 equatorial; B17 on C16 axial,0.00
2,C1-S2-C3-C4 -90°; S2-C3-C4-F5 179°; N9-C10-C11-F12 62°; C10-C14-O15-H29 151°; C14-C16-B17-O18 124°; S2 on C3 axial; C4 on C3 equatorial; C11 on C10 equatorial; O15 on C14 equatorial; B17 on C16 axial,0.13
3,C1-S2-C3-C4 -89°; S2-C3-C4-F5 -59°; N9-C10-C11-F12 -56°; C10-C14-O15-H29 165°; C14-C16-B17-O18 118°; S2 on C3 axial; C4 on C3 equatorial; C11 on C10 equatorial; O15 on C14 equatorial; B17 on C16 axial,2.33
4,C1-S2-C3-C4 51°; S2-C3-C4-F5 47°; N9-C10-C11-F12 61°; C10-C14-O15-H29 -176°; C14-C16-B17-O18 99°; S2 on C3 axial; C4 on C3 equatorial; C11 on C10 equatorial; O15 on C14 equatorial; B17 on C16 axial,4.35

**CS[C@@]1(C(F)(F)F)CN[C@@H](C(F)F)[C@H](O)[C@H]1B(O)O**

conformer,shape,energy above the lowest (kcal/mol)
1,C1-S2-C3-C4 -54°; S2-C3-C4-F5 -52°; N9-C10-C11-F12 55°; C10-C14-O15-H29 -156°; C14-C16-B17-O18 105°; S2 on C3 axial; C4 on C3 equatorial; C11 on C10 equatorial; O15 on C14 equatorial; B17 on C16 equatorial; hydrogen bond O15-H···O19 1.95 Å,0.00
2,C1-S2-C3-C4 -78°; S2-C3-C4-F5 63°; N9-C10-C11-F12 -72°; C10-C14-O15-H29 63°; C14-C16-B17-O18 55°; S2 on C3 axial; C4 on C3 equatorial; C11 on C10 equatorial; O15 on C14 equatorial; B17 on C16 equatorial,3.46
3,C1-S2-C3-C4 42°; S2-C3-C4-F5 170°; N9-C10-C11-F12 -70°; C10-C14-O15-H29 61°; C14-C16-B17-O18 -123°; S2 on C3 axial; C4 on C3 equatorial; C11 on C10 equatorial; O15 on C14 equatorial; B17 on C16 equatorial,8.31
4,C1-S2-C3-C4 -79°; S2-C3-C4-F5 -179°; N9-C10-C11-F12 -50°; C10-C14-O15-H29 -48°; C14-C16-B17-O18 59°; S2 on C3 axial; C4 on C3 equatorial; C11 on C10 equatorial; O15 on C14 equatorial; B17 on C16 equatorial,9.02
5,C1-S2-C3-C4 -176°; S2-C3-C4-F5 -66°; N9-C10-C11-F12 64°; C10-C14-O15-H29 68°; C14-C16-B17-O18 39°,9.70

**CS[C@@]1(C(F)(F)F)CN[C@H](C(F)F)[C@@H](O)[C@@H]1B(O)O**

conformer,shape,energy above the lowest (kcal/mol)
1,C1-S2-C3-C4 171°; S2-C3-C4-F5 174°; N9-C10-C11-F12 64°; C10-C14-O15-H29 -175°; C14-C16-B17-O18 -179°; S2 on C3 equatorial; C4 on C3 axial; C11 on C10 equatorial; O15 on C14 equatorial; B17 on C16 equatorial; hydrogen bond O15-H···O19 1.99 Å,0.00
2,C1-S2-C3-C4 -50°; S2-C3-C4-F5 -38°; N9-C10-C11-F12 58°; C10-C14-O15-H29 70°; C14-C16-B17-O18 18°; S2 on C3 equatorial; C4 on C3 axial; C11 on C10 equatorial; O15 on C14 equatorial; B17 on C16 equatorial; hydrogen bond O18-H···O15 1.92 Å,4.88
3,C1-S2-C3-C4 -51°; S2-C3-C4-F5 -37°; N9-C10-C11-F12 49°; C10-C14-O15-H29 -84°; C14-C16-B17-O18 27°; S2 on C3 equatorial; C4 on C3 axial; C11 on C10 equatorial; O15 on C14 equatorial; B17 on C16 equatorial; hydrogen bond O18-H···O15 1.85 Å,6.13
4,C1-S2-C3-C4 -80°; S2-C3-C4-F5 -57°; N9-C10-C11-F12 -61°; C10-C14-O15-H29 -163°; C14-C16-B17-O18 161°; S2 on C3 equatorial; C4 on C3 axial; C11 on C10 equatorial; O15 on C14 equatorial; B17 on C16 equatorial; hydrogen bond O15-H···O19 2.24 Å,6.27
5,C1-S2-C3-C4 79°; S2-C3-C4-F5 -64°; N9-C10-C11-F12 -54°; C10-C14-O15-H29 60°; C14-C16-B17-O18 -52°,10.57

**CS[C@@]1(C(F)(F)F)CN[C@H]2CCCO[C@]2([Si](C)(C)C)C1**

conformer,shape,energy above the lowest (kcal/mol)
1,C1-S2-C3-C4 -89°; S2-C3-C4-F5 62°; O14-C15-Si16-C17 34°; S2 on C3 axial; C4 on C3 equatorial; C11 on C10 equatorial; O14 on C15 equatorial; Si16 on C15 axial; N9 on C10 equatorial; Si16 on C15 axial; C20 on C15 equatorial,0.00
2,C1-S2-C3-C4 56°; S2-C3-C4-F5 52°; O14-C15-Si16-C17 155°; S2 on C3 axial; C4 on C3 equatorial; C11 on C10 equatorial; O14 on C15 equatorial; Si16 on C15 axial; N9 on C10 equatorial; Si16 on C15 axial; C20 on C15 equatorial,0.08
3,C1-S2-C3-C4 54°; S2-C3-C4-F5 -69°; O14-C15-Si16-C17 34°; S2 on C3 axial; C4 on C3 equatorial; C11 on C10 equatorial; O14 on C15 equatorial; Si16 on C15 axial; N9 on C10 equatorial; Si16 on C15 axial; C20 on C15 equatorial,1.01
4,C1-S2-C3-C4 54°; S2-C3-C4-F5 172°; O14-C15-Si16-C17 -78°,2.71